## Calculated isomers (gas phase, 298.15 K)

### C15H20N4OS (±0.9 kcal/mol)

| isomer | relative enthalpy (kcal/mol) |
| --- | --- |
| C#CN(c1nocc1SC)[C@@H]1CN[C@@H](C#N)C[C@H]1C(C)C | 63.9 |
| CC(C)c1ccc(Oc2nnsn2)cc1C[C@@H]1CCCN1 | 0.0 |

### C12H17FN3OP (±0.3 kcal/mol)

| isomer | relative enthalpy (kcal/mol) |
| --- | --- |
| C#Cc1nnn(P(C)C)c1O[C@@H]1CCC[C@@H](F)C1 | 0.0 |
| C#Cc1nnn(P(C)C)c1O[C@@H]1CCC[C@H](F)C1 | 0.0 |